## Conformers (computed, gas phase, atoms numbered as in the SMILES, hydrogens last, machine-learned potential, ±0.4 kJ/mol)

### CC(C)[C@@H](C=O)CCO

conformer  shape                                                                                                                        ΔE (kJ/mol)
1          C1-C2-C4-C5 -176°; C2-C4-C5-O6 -146°; C2-C4-C7-C8 -173°; C4-C7-C8-O9 -50°; C7-C8-O9-H23 79°; hydrogen bond O9-H···O6 2.19 Å  0.00
2          C1-C2-C4-C5 -72°; C2-C4-C5-O6 122°; C2-C4-C7-C8 161°; C4-C7-C8-O9 -61°; C7-C8-O9-H23 -69°                                    2.68
3          C1-C2-C4-C5 48°; C2-C4-C5-O6 120°; C2-C4-C7-C8 -44°; C4-C7-C8-O9 -50°; C7-C8-O9-H23 -33°; hydrogen bond O9-H···O6 2.00 Å     3.96
4          C1-C2-C4-C5 63°; C2-C4-C5-O6 115°; C2-C4-C7-C8 164°; C4-C7-C8-O9 -61°; C7-C8-O9-H23 177°                                     4.49
5          C1-C2-C4-C5 -63°; C2-C4-C5-O6 114°; C2-C4-C7-C8 162°; C4-C7-C8-O9 -60°; C7-C8-O9-H23 -69°                                    6.11

### CC(C)[C@@H](C=O)Cc1ccc(Cl)cc1

conformer  shape                                                                      ΔE (kJ/mol)
1          C1-C2-C4-C5 -73°; C2-C4-C5-O6 113°; C2-C4-C7-C8 160°; C4-C7-C8-C9 94°      0.00
2          C1-C2-C4-C5 60°; C2-C4-C5-O6 104°; C2-C4-C7-C8 162°; C4-C7-C8-C9 95°       2.95
3          C1-C2-C4-C5 157°; C2-C4-C5-O6 126°; C2-C4-C7-C8 66°; C4-C7-C8-C9 62°       5.16
4          C1-C2-C4-C5 56°; C2-C4-C5-O6 -144°; C2-C4-C7-C8 -64°; C4-C7-C8-C9 92°      5.78
5          C1-C2-C4-C5 -174°; C2-C4-C5-O6 -111°; C2-C4-C7-C8 -176°; C4-C7-C8-C9 109°  5.98